Deprotonation enthalpies (computed, gas phase, 298.15 K, ±0.5 kcal/mol):

CCC1CCCC1C(N)=O:

ion formed: atom; deprotonation enthalpy (kcal/mol)
- CCC1CCCC1C([NH-])=O: N; 358.7
- CCC1CCC[C-]1C(N)=O: C; 373.0

CCC1CCCC1C=O:

- CCC1CCC[C-]1C=O: C; 363.0

CCC1CCCC1CO:

- CCC1CCCC1C[O-]: O; 373.1

CCC1CCCC1N:

- CCC1CCCC1[NH-]: N; 392.0

CCC1CCCC1NC(C)=O:

- CCC1CCCC1[N-]C(C)=O: N; 357.6
- [CH2-]C(=O)NC1CCCC1CC: C; 375.6

CCC1CCCC1O:

- CCC1CCCC1[O-]: O; 372.1